Geometry (computed, gas phase, Å, at the energy minimum):

25
C13H11F
C 0.057 1.018 -0.041
C 0.932 1.171 -2.417
C -0.568 -2.561 0.799
C -0.689 -0.715 2.328
C 0.010 -0.325 -0.061
H 2.038 3.435 -5.160
H 0.169 3.654 -0.090
C 0.491 3.197 -1.016
H -1.103 -4.492 1.615
H 0.113 0.550 -2.786
C -0.983 -3.434 1.797
C -1.245 -2.918 3.051
H -0.248 1.552 0.852
H -1.310 -1.211 4.334
H 0.299 -0.849 -0.965
H 1.750 0.486 -2.181
H -0.360 -2.949 -0.189
C 1.720 2.797 -4.374
H 0.809 3.842 -1.820
F -1.645 -3.749 4.028
H -0.567 0.334 2.554
C 1.362 2.067 -3.485
C 0.491 1.863 -1.147
C -0.420 -1.192 1.039
C -1.103 -1.571 3.337
SMILES: C#CCC(=C)/C=C/c1ccc(F)cc1

25
C13H11F
H 2.461 1.247 1.162
C -0.859 0.749 1.567
C -0.843 0.046 2.766
H -0.878 -0.967 -0.298
C -0.178 -1.015 -1.132
H -0.605 -4.312 -2.814
H -1.753 -0.292 3.238
H -1.803 0.969 1.088
C -0.343 -2.300 -1.804
C 1.573 0.205 2.806
H 2.503 -0.018 3.306
H -0.890 0.942 -3.923
C -0.364 0.189 -2.029
H -0.038 2.286 -2.305
C 0.300 1.948 -0.298
C 0.326 1.176 0.965
C -0.484 -3.368 -2.344
F 0.404 -0.898 4.516
C -0.034 1.528 -1.530
C 1.536 0.910 1.609
H 0.569 2.995 -0.204
C 0.377 -0.217 3.359
C -0.780 0.067 -3.297
H -1.011 -0.897 -3.724
H 0.815 -0.973 -0.679
SMILES: C#CCC(=C)/C=C\c1ccc(F)cc1

25
C9H13NO2
H 0.474 -0.406 -4.673
C 0.246 -1.033 1.711
H -1.173 0.291 2.598
O -0.277 -0.979 0.386
C -0.746 -3.186 2.929
H -0.458 1.083 -4.612
H 1.337 -1.136 1.648
C 0.272 0.102 -0.344
C -0.088 0.239 2.485
H -1.136 -4.039 3.424
H 0.346 2.231 -0.306
H 1.364 0.007 -0.399
H 1.522 1.443 1.719
C -0.087 1.431 0.294
H -1.048 -0.675 -1.771
H -1.171 -0.427 -4.009
H -1.174 1.530 0.275
C 0.359 0.476 -2.751
O 1.354 1.174 -2.640
H 0.127 2.374 2.230
N -0.265 -0.054 -1.670
C -0.254 0.152 -4.089
C -0.300 -2.225 2.355
H 0.349 0.171 3.481
C 0.429 1.456 1.728
SMILES: C#C[C@@H]1CCC[C@H](NC(C)=O)O1

50
C19H28N2O
H -0.001 -3.653 1.729
H 0.237 -1.179 -1.263
H 1.225 -0.392 -3.393
H -2.860 -0.983 4.983
N 3.072 0.302 -0.027
H -3.357 -0.284 -2.378
C -2.012 2.117 -2.363
H 0.772 -2.835 3.091
C 0.433 1.335 -2.429
O -3.095 1.619 -3.146
C -0.478 0.910 2.566
H -2.675 1.487 5.091
H -1.416 -3.221 4.042
H -0.506 -1.553 0.669
C -2.905 0.209 -3.244
C -1.017 0.940 -2.235
H 0.198 1.452 1.919
N -1.485 -0.032 -3.230
H 2.767 2.140 -0.923
H -1.151 2.684 3.569
C -2.097 0.933 4.364
C -1.445 -1.149 3.372
C 1.261 -0.810 -1.303
C 0.099 -1.463 1.579
H 0.699 2.034 -1.633
H -2.371 2.449 -1.387
H -2.212 -2.951 2.495
H 3.524 -0.164 -2.774
C -0.047 -2.774 2.371
H 2.988 1.436 -3.270
H 1.903 -1.680 -1.480
H -1.573 2.966 -2.890
H -1.112 0.235 -4.136
H 2.051 -2.076 0.931
C 2.866 0.667 -2.503
C 3.303 1.214 -1.144
H -1.149 0.481 -1.252
C 1.421 0.163 -2.473
C -1.376 -2.634 3.125
H -3.374 -0.139 -4.159
H 3.686 -0.501 -0.121
C 1.690 -0.180 0.022
C 1.540 -1.143 1.194
H 1.068 0.701 0.208
H 4.363 1.469 -1.163
C -0.590 -0.473 2.497
H 0.519 1.897 -3.365
C -2.204 -0.455 4.303
H 2.061 -0.726 2.058
C -1.237 1.609 3.504
SMILES: c1ccc2c(c1)CC[C@@H]2C[C@@H]1C[C@@H](C[C@H]2COCN2)CCN1